# Bond lengths and angles (calculated, gas phase, atoms numbered as in the SMILES, hydrogens last)

## C=C[C@H]1OC[C@@](/C=C\[Si](C)(C)C)(S(=O)(=O)c2ccccc2)S1

bond: length (Å)
C1=C2: 1.331
C2-C3: 1.485
C3-O4: 1.397
O4-C5: 1.402
C5-C6: 1.552
C6-C7: 1.501
C7=C8: 1.340
C8-Si9: 1.885
Si9-C10: 1.868
Si9-C11: 1.873
Si9-C12: 1.868
C6-S13: 1.836
S13=O14: 1.431
S13=O15: 1.438
S13-C16: 1.761
C16:C17: 1.392
C17:C18: 1.390
C18:C19: 1.391
C19:C20: 1.392
C20:C21: 1.389
C6-S22: 1.798
S22-C3: 1.859
C21:C16: 1.392

angle: value (degrees)
C1-C2-C3: 122.5
C2-C3-O4: 110.4
C2-C3-S22: 110.3
O4-C3-S22: 106.0
C3-O4-C5: 109.2
O4-C5-C6: 108.9
C5-C6-C7: 109.3
C5-C6-S13: 106.4
C5-C6-S22: 104.1
C7-C6-S13: 108.2
C7-C6-S22: 117.9
S13-C6-S22: 110.3
C6-C7-C8: 130.3
C7-C8-Si9: 138.1

## O=C(CCCl)NO

bond: length (Å)
O1=C2: 1.222
C2-C3: 1.506
C3-C4: 1.515
C4-Cl5: 1.788
C2-N6: 1.357
N6-O7: 1.393

angle: value (degrees)
O1-C2-C3: 123.5
O1-C2-N6: 120.7
C3-C2-N6: 115.8
C2-C3-C4: 110.3
C3-C4-Cl5: 110.2
C2-N6-O7: 114.9